Reaction enthalpies from bond strengths (computed, gas phase, 298.15 K, bond dissociation enthalpies in kJ/mol, ±2 kJ/mol)

O=C(O)c1ccnc(F)n1 + ammonia (N) → NF + O=C(O)c1ccncn1; broken F-C in O=C(O)c1ccnc(F)n1 541, N-H in ammonia (N) 449; formed F-N in NF 292, C-H in O=C(O)c1ccncn1 460; ΔH 990 - 752 = 238 kJ/mol